**Reaction energies, calculated (gas phase, 298.15 K, ±0.7 kcal/mol)**

reaction,reaction enthalpy (kcal/mol)
C#CCCC(Br)(OC)OC + methane (C) → ethylacetylene (C#CCC) + COC(C)(Br)OC,2.5
C#CCCC(Br)(OC)OC + chlorine (ClCl) → C#CC(Cl)CC(Br)(OC)OC + hydrogen chloride (Cl),-24.9
CC(=O)N1CCC(C(F)(F)F)CC1 + chlorine (ClCl) → CC(=O)N1CCC(C(F)(F)F)C(Cl)C1 + hydrogen chloride (Cl),-27.7
CC(=O)N1CCC(C(F)(F)F)CC1 + chlorine (ClCl) → CC(=O)N1CCC(C(F)(F)F)CC1Cl + hydrogen chloride (Cl),-29.6
CC(=O)OC1CCCC(N(C)C)C1 + chlorine (ClCl) → CC(=O)OC1CC(Cl)CC(N(C)C)C1 + hydrogen chloride (Cl),-30.3
CC(=O)OC1CCCC(N(C)C)C1 + methane (C) → ethane (CC) + CN(C)C1CCCC(OC=O)C1,10.6
CC(=O)CC(=O)N(C)CCO + hydrogen cyanide (C#N) → CN(CCO)C(=O)CC(C)(O)C#N,-15.6
CC(=O)CC(=O)N(C)CCO + water (O) → CN(CCO)C(=O)CC(C)(O)O,-6.7